Torsional profiles (computed, isolated molecules, the rest relaxed at each angle, atoms numbered as in the SMILES, hydrogens last, ±0.4 kJ/mol)

**Nc1ccc([C@@H]2COC(=O)C2)cc1**

C4-C5-C6-C7 angle (degrees),torsional energy (kJ/mol)
-120,0
-60,3
0,6
60,0
120,4
180,6

**C[C@@H](F)c1cccs1**

C1-C2-C4-C5 angle (degrees),torsional energy (kJ/mol)
-120,3
-60,3
0,2
60,4
120,0
180,5